Computed positions (Å) and forces (eV/Å, ±0.009), one bond to hydrogen stretched or pressed. Atoms in the order of the SMILES, hydrogens last

molecule                  bond     relaxed length (Å)  length (Å)  force on H, away from its neighbour (eV/Å)  energy above the relaxed shape (eV)
O=[N+]([O-])CSSCc1ccccc1  C11–H20  1.080               1.404       -4.768                                      1.038
NC(=O)C(=S)Cc1cccs1       C10–H18  1.076               0.947       6.876                                       0.392

**O=[N+]([O-])CSSCc1ccccc1**

atom  x (Å)   y (Å)   z (Å)   Fx (eV/Å)  Fy (eV/Å)  Fz (eV/Å)
O1    -2.728  -0.924  1.634   0.002      0.042      -0.014
N2    -2.672  0.229   1.238   0.007      -0.067     0.044
O3    -3.017  0.617   0.131   -0.006     0.016      -0.040
C4    -2.083  1.243   2.165   -0.010     -0.004     0.028
S5    -0.289  1.273   2.017   0.014      0.000      -0.007
S6    0.049   2.544   0.478   0.001      0.003      0.005
C7    -0.064  1.500   -1.027  0.017      -0.001     -0.003
C8    0.685   0.210   -0.923  -0.055     0.045      -0.008
C9    -0.010  -0.990  -0.794  0.091      0.078      -0.003
C10   0.681   -2.193  -0.681  0.110      -0.417     0.029
C11   2.070   -2.203  -0.696  1.994      -3.501     0.334
C12   2.769   -1.004  -0.820  0.320      -0.313     0.026
C13   2.080   0.194   -0.930  -0.083     -0.015     -0.007
H14   -2.330  0.923   3.173   0.003      -0.002     -0.016
H15   -2.508  2.206   1.906   -0.005     0.007      0.001
H16   0.364   2.153   -1.790  -0.001     -0.006     -0.004
H17   -1.114  1.337   -1.253  -0.006     -0.005     0.004
H18   -1.092  -0.985  -0.786  -0.003     -0.022     0.001
H19   0.131   -3.118  -0.581  0.003      0.034      0.001
H20   2.768   -3.416  -0.584  -2.371     4.119      -0.377
H21   3.850   -1.007  -0.833  -0.037     0.018      -0.001
H22   2.624   1.126   -1.019  0.015      -0.012     0.005

**NC(=O)C(=S)Cc1cccs1**

atom  x (Å)   y (Å)   z (Å)   Fx (eV/Å)  Fy (eV/Å)  Fz (eV/Å)
N1    -2.238  2.082   0.506   0.041      -0.002     -0.032
C2    -1.260  1.665   -0.319  -0.011     0.012      0.019
O3    -0.272  2.322   -0.596  -0.001     0.002      0.003
C4    -1.441  0.275   -0.917  -0.033     -0.019     -0.005
S5    -2.854  -0.518  -0.870  0.017      0.011      -0.002
C6    -0.191  -0.289  -1.534  0.020      0.014      0.025
C7    0.692   -0.830  -0.443  -0.009     0.008      -0.011
C8    1.606   -0.154  0.320   0.016      0.007      0.004
C9    2.216   -0.980  1.303   -0.075     0.024      -0.083
C10   1.746   -2.262  1.274   -1.817     5.201      -3.855
S11   0.565   -2.471  0.053   0.005      0.058      -0.005
H12   -2.197  3.023   0.849   -0.003     0.008      0.011
H13   -3.075  1.536   0.601   -0.020     -0.015     0.004
H14   -0.461  -1.073  -2.236  -0.007     -0.009     -0.009
H15   0.338   0.509   -2.052  0.002      -0.002     -0.006
H16   1.815   0.895   0.178   -0.003     0.014      -0.007
H17   2.970   -0.639  1.995   0.007      -0.002     0.007
H18   2.005   -2.993  1.817   1.873      -5.310     3.946